A distorted molecule: computed positions (Å) and forces (eV/Å, ±0.009); atoms in the order of the SMILES, hydrogens last

C/N=C(/CC(C)(C)C)C(F)(F)F

Energy above the relaxed shape: 1.463 eV

26
positions, forces
C 2.934 -1.221 0.961 0.023 -0.042 -0.013
N 1.820 -1.003 0.056 0.008 0.168 0.114
C 0.606 -1.031 0.423 0.529 -0.786 0.163
C -0.479 -0.783 -0.591 -0.173 -0.021 0.064
C -0.879 0.697 -0.778 0.025 0.040 0.020
C -1.392 1.309 0.524 0.013 -0.019 -0.006
C -1.994 0.733 -1.821 0.009 -0.012 -0.020
C 0.309 1.509 -1.286 -0.019 0.000 -0.012
C 0.188 -1.339 1.865 0.149 -1.416 1.304
F 0.617 -0.406 2.725 -0.042 -1.448 -0.383
F -1.137 -1.416 2.005 1.423 -0.666 0.181
F 0.837 -2.866 2.394 -1.849 4.297 -1.422
H 3.664 -0.437 0.772 -0.017 0.012 -0.033
H 3.402 -2.166 0.687 -0.032 0.002 0.011
H 2.696 -1.238 2.022 -0.067 -0.075 -0.020
H -1.370 -1.356 -0.335 0.011 -0.011 -0.020
H -0.097 -1.152 -1.542 0.015 -0.022 0.036
H -2.243 0.752 0.917 -0.011 0.003 0.004
H -0.616 1.336 1.290 -0.002 0.011 -0.004
H -1.712 2.336 0.347 -0.003 -0.003 0.008
H -2.865 0.171 -1.483 -0.009 -0.007 0.003
H -1.657 0.303 -2.766 -0.008 0.005 0.009
H -2.306 1.761 -2.010 0.008 -0.009 0.005
H 0.001 2.540 -1.467 0.007 -0.006 0.004
H 1.127 1.518 -0.567 0.011 0.004 0.007
H 0.692 1.097 -2.220 0.004 0.001 -0.001

Bond to hydrogen, length, relaxed length, force on H away from its neighbour:
C1–H13 1.088 1.088 0.003
C1–H14 1.090 1.090 -0.018
C1–H15 1.087 1.087 -0.004
C4–H16 1.090 1.090 -0.008
C4–H17 1.089 1.089 -0.019
C6–H18 1.090 1.090 0.008
C6–H19 1.091 1.091 -0.004
C6–H20 1.090 1.090 -0.003
C7–H21 1.090 1.090 0.012
C7–H22 1.092 1.092 -0.012
C7–H23 1.091 1.091 -0.012
C8–H24 1.091 1.091 -0.008
C8–H25 1.089 1.089 0.013
C8–H26 1.090 1.090 0.002